## Calculated conformers (gas phase, atoms numbered as in the SMILES, hydrogens last, machine-learned potential, ±0.4 kJ/mol)

### CCc1cc2cccc(-c3ccccc3)c2[nH]1

conformer,shape,relative energy (kJ/mol)
1,C1-C2-C3-C4 1°; C8-C9-C10-C11 135°,0.00
2,C1-C2-C3-C4 118°; C8-C9-C10-C11 -134°,0.37
3,C1-C2-C3-C4 108°; C8-C9-C10-C11 45°,0.48
4,C1-C2-C3-C4 -121°; C8-C9-C10-C11 -135°,0.57

### CCc1cc2cccc(C(=O)O)c2[nH]1

conformer,shape,relative energy (kJ/mol)
1,C1-C2-C3-C4 -113°; C8-C9-C10-O11 180°; C9-C10-O12-H24 180°; hydrogen bond N14-H···O11 2.17 Å,0.00
2,C1-C2-C3-C4 53°; C8-C9-C10-O11 179°; C9-C10-O12-H24 -180°; hydrogen bond N14-H···O11 2.18 Å,3.85
3,C1-C2-C3-C4 0°; C8-C9-C10-O11 0°; C9-C10-O12-H24 180°,8.33
4,C1-C2-C3-C4 -114°; C8-C9-C10-O11 1°; C9-C10-O12-H24 -180°,8.97

### CCc1cc2cccc(C(C)C)c2[nH]1

conformer,shape,relative energy (kJ/mol)
1,C1-C2-C3-C4 116°; C8-C9-C10-C11 103°,0.00
2,C1-C2-C3-C4 -5°; C8-C9-C10-C11 -63°,1.75
3,C1-C2-C3-C4 -110°; C8-C9-C10-C11 -117°,1.95

### CCc1cc2cccc(C(N)=O)c2[nH]1

conformer,shape,relative energy (kJ/mol)
1,C1-C2-C3-C4 1°; C8-C9-C10-N11 -7°; C9-C10-N11-H24 -172°; hydrogen bond N14-H···O12 2.10 Å,0.00
2,C1-C2-C3-C4 -114°; C8-C9-C10-N11 -4°; C9-C10-N11-H24 -173°; hydrogen bond N14-H···O12 2.09 Å,0.36
3,C1-C2-C3-C4 120°; C8-C9-C10-N11 -4°; C9-C10-N11-H24 -173°; hydrogen bond N14-H···O12 2.08 Å,0.42
4,C1-C2-C3-C4 -115°; C8-C9-C10-N11 154°; C9-C10-N11-H24 -168°,20.10